Calculated positions (Å), relaxed positions (Å), forces (eV/Å, ±0.009) and work on the way back, half of force times distance (eV), a distorted molecule. Atoms in the order of the SMILES, hydrogens last

**COC(=O)CC(=O)/N=C\c1ccc(Cl)cc1**

{"atoms": ["C", "O", "C", "O", "C", "C", "O", "N", "C", "C", "C", "C", "C", "Cl", "C", "C", "H", "H", "H", "H", "H", "H", "H", "H", "H", "H"],
 "positions": [[-0.061, -1.987, -1.691], [1.188, -1.505, -1.073], [1.355, -1.723, 0.132], [0.572, -2.258, 0.896], [2.663, -1.064, 0.466], [2.416, 0.505, 0.939], [3.032, 1.375, 0.59], [1.556, 0.507, 2.116], [0.366, 0.763, 2.066], [-0.571, 0.942, 0.879], [-0.184, 1.368, -0.183], [-0.99, 1.579, -1.232], [-2.341, 1.235, -1.109], [-3.521, 1.321, -2.423], [-2.855, 0.647, -0.009], [-1.904, 0.658, 1.067], [-0.104, -1.593, -2.74], [-0.948, -1.39, -1.136], [-0.193, -2.957, -1.611], [3.307, -1.016, -0.263], [3.023, -1.547, 1.367], [-0.116, 0.889, 3.118], [0.945, 1.808, -0.328], [-0.813, 2.09, -2.343], [-3.735, 0.396, 0.208], [-2.216, 0.024, 2.085]],
 "relaxed_positions": [[-0.154, -1.905, -1.632], [1.117, -1.422, -1.173], [1.341, -1.613, 0.134], [0.574, -2.176, 0.872], [2.649, -0.99, 0.557], [2.448, 0.462, 0.977], [3.05, 1.376, 0.464], [1.637, 0.607, 2.096], [0.383, 0.807, 2.099], [-0.529, 0.984, 0.954], [-0.122, 1.51, -0.275], [-1.031, 1.637, -1.317], [-2.347, 1.236, -1.129], [-3.474, 1.386, -2.429], [-2.776, 0.722, 0.089], [-1.864, 0.611, 1.128], [-0.188, -1.669, -2.689], [-0.957, -1.403, -1.098], [-0.228, -2.977, -1.47], [3.364, -0.997, -0.26], [3.022, -1.549, 1.411], [-0.096, 0.826, 3.076], [0.896, 1.844, -0.417], [-0.726, 2.05, -2.267], [-3.807, 0.425, 0.217], [-2.186, 0.214, 2.082]],
 "forces": [[-1.467, 7.428, 0.435], [-2.296, -0.204, -6.61], [0.772, -0.153, 4.52], [0.458, 0.054, -0.268], [-3.596, 1.54, 5.617], [-4.019, -8.679, 3.27], [4.078, 6.048, -2.559], [4.059, 0.179, -1.384], [-4.777, 0.89, 1.899], [-2.603, -4.077, 12.214], [9.139, 6.437, -10.652], [-3.058, 1.763, -5.883], [-0.572, -0.216, -2.083], [0.764, 0.381, -0.094], [8.705, 2.409, 2.535], [-2.982, -3.851, 2.307], [0.552, -0.609, 1.026], [1.901, -1.627, -1.092], [-0.331, -4.586, 0.477], [3.348, -0.045, -3.956], [0.428, 0.053, 0.062], [0.263, -0.445, -1.854], [-2.862, -1.399, 0.374], [0.368, -1.386, 3.335], [-7.044, -2.034, 0.966], [0.77, 2.13, -2.602]],
 "work": [[0.386], [0.404], [-0.009], [0.006], [0.338], [0.184], [0.201], [0.187], [0.01], [0.318], [1.23], [0.364], [0.022], [0.031], [0.558], [0.101], [0.026], [-0.019], [0.085], [0.089], [0.001], [0.056], [0.028], [0.17], [0.228], [0.218]]}

Sum of the work: 5.214 eV. Energy above the relaxed shape: 5.018 eV